Computed enthalpies of isomers (isolated molecules, 298.15 K):

**C14H24F3NO2S3 (±1.4 kJ/mol)**

isomer: enthalpy above the lowest of these (kJ/mol)
CONC[C@]1(C(C)C)C[C@@H](S)[C@H](C(C)=O)S[C@](C)(C(F)(F)F)S1: 18
CONC[C@]1(C(C)C)C[C@H](S)[C@H](C(C)=O)S[C@](C)(C(F)(F)F)S1: 15
CONC[C@]1(C(C)C)C[C@@H](S)[C@H](C(C)=O)S[C@@](C)(C(F)(F)F)S1: 4
CONC[C@]1(C(C)C)C[C@H](S)[C@@H](C(C)=O)S[C@@](C)(C(F)(F)F)S1: 0

**C16H32N4OS (±1.3 kJ/mol)**

ON[C@H]1SCCCN[C@]2(N[C@H]3CCCNC3)CCCCC[C@H]12: 19
ON[C@H]1SCCCN[C@]2(N[C@@H]3CCCNC3)CCCCC[C@@H]12: 0
ON[C@H]1SCCCN[C@]2(N[C@@H]3CCCNC3)CCCCC[C@H]12: 0

**C12H11N3O3S (±1.2 kJ/mol)**

C=Cc1c(S(C)(=O)=O)ncc2cncc(/C=N\O)c12: 6
C=Cc1c(S(C)(=O)=O)ncc2cncc(/C=N/O)c12: 0

**C7H11NO3 (±0.9 kJ/mol)**

COC/N=C\C=C/CC(=O)O: 24
COC/N=C\C=C\CC(=O)O: 16
COC/N=C/C=C\CC(=O)O: 1
COC/N=C/C=C/CC(=O)O: 0

**C5H7F3O2 (±0.8 kJ/mol)**

CO[C@H]1C[C@H]1OC(F)(F)F: 10
CO[C@H]1C[C@@H]1OC(F)(F)F: 0

**C9H16O3 (±2 kJ/mol)**

C=C[C@H](COC)O/C=C/COC: 235
C=C[C@H](CCO)O/C=C\CCO: 142
COCC(=O)C(=O)CC(C)(C)C: 39
CC(=O)O/C=C/OCC(C)(C)C: 15
CC(=O)OCO/C=C/C(C)(C)C: 0